Weakest bonds of unstable molecules, computed (gas phase, 298.15 K, ±0.5 kcal/mol)

| molecule | weakest bond | bond dissociation enthalpy (kcal/mol) |
| --- | --- | --- |
| CC(OO)c1cccs1 | O-O | 46.9 |
| COOCC(O)CCO | O-O | 38.2 |
| O=C(CC(F)(F)F)OO | O-O | 46.3 |
| O=[N+]([O-])N1CCN(Cc2ccccc2)CC1 | N-N | 48.8 |